# Conformers of CC(=O)N[C@H]1C[C@@H]2CCCC[C@@H]2O1 (computed, gas phase, atoms numbered as in the SMILES, hydrogens last, machine-learned potential, ±0.4 kJ/mol)

{"conformer": "1", "shape": "C1-C2-N4-C5 -15°; C2-N4-C5-C6 173°; C6 on C7 equatorial; O13 on C12 axial", "delta_e_kj_per_mol": 0.0}
{"conformer": "2", "shape": "C1-C2-N4-C5 -170°; C2-N4-C5-C6 -61°; C6 on C7 equatorial; O13 on C12 axial", "delta_e_kj_per_mol": 0.1}
{"conformer": "3", "shape": "C1-C2-N4-C5 171°; C2-N4-C5-C6 71°; C6 on C7 equatorial; O13 on C12 axial", "delta_e_kj_per_mol": 0.2}
{"conformer": "4", "shape": "C1-C2-N4-C5 169°; C2-N4-C5-C6 81°; C6 on C7 axial; O13 on C12 equatorial", "delta_e_kj_per_mol": 3.1}
{"conformer": "5", "shape": "C1-C2-N4-C5 170°; C2-N4-C5-C6 79°", "delta_e_kj_per_mol": 14.2}